Bond strengths of CCCCC(C)C(N)=O, computed (gas phase, 298.15 K, ±0.02 eV)

{"bond": "C-C", "radicals_formed": "[CH3] + [CH2]CCC(C)C(N)=O", "bond_dissociation_enthalpy_ev": 3.897}
{"bond": "C-C", "radicals_formed": "[CH2]C + [CH2]CC(C)C(N)=O", "bond_dissociation_enthalpy_ev": 3.857}
{"bond": "C-C", "radicals_formed": "[CH2]CC + [CH2]C(C)C(N)=O", "bond_dissociation_enthalpy_ev": 3.906}
{"bond": "C-C", "radicals_formed": "[CH2]CCC + C[CH]C(N)=O", "bond_dissociation_enthalpy_ev": 3.584}
{"bond": "C-C", "radicals_formed": "CCCC[CH]C(N)=O + [CH3]", "bond_dissociation_enthalpy_ev": 3.626}
{"bond": "C-C", "radicals_formed": "C[CH]CCCC + N[C]=O", "bond_dissociation_enthalpy_ev": 3.736}
{"bond": "C-N", "radicals_formed": "CCCCC(C)[C]=O + [NH2]", "bond_dissociation_enthalpy_ev": 4.285}
{"bond": "C-H", "radicals_formed": "[CH2]CCCC(C)C(N)=O + [H]", "bond_dissociation_enthalpy_ev": 4.397}
{"bond": "C-H", "radicals_formed": "C[CH]CCC(C)C(N)=O + [H]", "bond_dissociation_enthalpy_ev": 4.284}
{"bond": "C-H", "radicals_formed": "CC[CH]CC(C)C(N)=O + [H]", "bond_dissociation_enthalpy_ev": 4.298}
{"bond": "C-H", "radicals_formed": "CCC[CH]C(C)C(N)=O + [H]", "bond_dissociation_enthalpy_ev": 4.315}
{"bond": "C-H", "radicals_formed": "CCCC[C](C)C(N)=O + [H]", "bond_dissociation_enthalpy_ev": 3.982}
{"bond": "C-H", "radicals_formed": "[CH2]C(CCCC)C(N)=O + [H]", "bond_dissociation_enthalpy_ev": 4.429}
{"bond": "N-H", "radicals_formed": "CCCCC(C)C([NH])=O + [H]", "bond_dissociation_enthalpy_ev": 4.859}